**Computed conformers of OCC/N=C\C=C/c1cccs1 (gas phase, atoms numbered as in the SMILES, hydrogens last, machine-learned potential, ±0.4 kJ/mol)**

| conformer | shape | ΔE (kJ/mol) |
| --- | --- | --- |
| 1 | H13-O1-C2-C3 49°; O1-C2-C3-N4 -56°; C2-C3-N4-C5 -162°; N4-C5-C6-C7 163°; C6-C7-C8-C9 -29°; hydrogen bond O1-H···N4 2.26 Å | 0.00 |
| 2 | H13-O1-C2-C3 -52°; O1-C2-C3-N4 56°; C2-C3-N4-C5 179°; N4-C5-C6-C7 167°; C6-C7-C8-C9 -31°; hydrogen bond O1-H···N4 2.29 Å | 0.97 |
| 3 | H13-O1-C2-C3 50°; O1-C2-C3-N4 -56°; C2-C3-N4-C5 -173°; N4-C5-C6-C7 -168°; C6-C7-C8-C9 32°; hydrogen bond O1-H···N4 2.28 Å | 1.05 |
| 4 | H13-O1-C2-C3 165°; O1-C2-C3-N4 -73°; C2-C3-N4-C5 102°; N4-C5-C6-C7 159°; C6-C7-C8-C9 -28° | 8.84 |